Calculated positions (Å), relaxed molecules. Atoms in the order of the SMILES, hydrogens last

# CS[C@H]1CCC[C@H]1OP(=O)(O)O

{"atoms": ["C", "S", "C", "C", "C", "C", "C", "O", "P", "O", "O", "O", "H", "H", "H", "H", "H", "H", "H", "H", "H", "H", "H", "H", "H"],
 "positions": [[2.03, 1.227, 1.736], [0.397, 1.754, 1.175], [-0.451, 0.168, 1.085], [-1.948, 0.355, 0.806], [-2.41, -0.984, 0.187], [-1.137, -1.839, 0.047], [-0.005, -0.828, 0.013], [-0.031, -0.21, -1.285], [1.281, 0.398, -1.929], [2.508, -0.071, -1.29], [1.154, 0.054, -3.462], [1.019, 1.942, -1.991], [1.937, 0.686, 2.676], [2.607, 2.133, 1.905], [2.52, 0.621, 0.979], [-0.312, -0.324, 2.052], [-2.085, 1.17, 0.095], [-2.486, 0.618, 1.713], [-3.156, -1.481, 0.805], [-2.859, -0.812, -0.789], [-1.133, -2.473, -0.837], [-1.0, -2.477, 0.921], [0.984, -1.246, 0.187], [1.782, -0.631, -3.702], [0.796, 2.253, -1.096]]}

Double bond: P9=O10

# O=[N+]([O-])[C@H](CO)CB(O)O

{"atoms": ["O", "N", "O", "C", "C", "O", "C", "B", "O", "O", "H", "H", "H", "H", "H", "H", "H", "H"],
 "positions": [[-1.714, -1.316, -1.428], [-0.779, -0.569, -1.167], [-0.104, 0.003, -2.005], [-0.467, -0.349, 0.299], [-1.77, 0.006, 1.01], [-2.639, -1.08, 1.199], [0.606, 0.709, 0.44], [1.928, 0.353, -0.349], [2.325, -0.949, -0.33], [2.731, 1.267, -0.963], [-0.119, -1.323, 0.642], [-1.505, 0.37, 2.001], [-2.256, 0.827, 0.471], [-2.795, -1.465, 0.331], [0.846, 0.771, 1.505], [0.207, 1.682, 0.148], [3.137, -1.087, -0.822], [2.367, 2.151, -0.98]]}

Double bond: O1=N2

# COC/C(CCF)=N\O

{"atoms": ["C", "O", "C", "C", "C", "C", "F", "N", "O", "H", "H", "H", "H", "H", "H", "H", "H", "H", "H"],
 "positions": [[-1.807, -2.413, 0.363], [-1.279, -1.14, 0.058], [0.07, -1.049, 0.44], [0.599, 0.307, 0.074], [-0.288, 1.296, -0.614], [0.399, 2.612, -0.893], [-0.509, 3.45, -1.53], [1.8, 0.658, 0.329], [2.493, -0.387, 0.972], [-2.847, -2.414, 0.052], [-1.266, -3.198, -0.172], [-1.748, -2.615, 1.436], [0.187, -1.205, 1.519], [0.674, -1.817, -0.058], [-1.175, 1.465, -0.002], [-0.647, 0.861, -1.548], [1.258, 2.489, -1.55], [0.721, 3.102, 0.022], [3.362, -0.004, 1.103]]}

Double bond: C4=N8